## Calculated electron affinities of radicals (isolated molecules, 298.15 K, machine-learned potential, ±2 kJ/mol)

radical,anion,electron affinity (kJ/mol)
O=C[CH]CCCC=O,O=C[CH-]CCCC=O,191.8
N#CC([NH])(CC1CC1)c1ccncc1,N#CC([NH-])(CC1CC1)c1ccncc1,209.7
C=C[CH]C(=O)CC(C)=O,C=C[CH-]C(=O)CC(C)=O,211.8
[CH2]C(=O)CC(=O)CC=C,C=CCC(=O)CC([CH2-])=O,224.8
C=CCC(=O)[CH]C(C)=O,C=CCC(=O)[CH-]C(C)=O,281.0